Relaxed molecules: calculated positions (Å); atoms in no particular order

atom x y z
H1 1.081 -1.900 2.528
O2 0.108 -0.600 -3.825
H3 -1.797 -0.683 -4.649
H4 -1.814 -1.173 1.609
C5 -0.252 -0.515 -2.535
H6 0.969 -2.131 -1.913
O7 -1.298 -0.064 -2.156
C8 0.336 2.039 2.694
H9 -0.258 2.762 2.133
C10 0.848 -1.079 -1.656
C11 0.682 0.327 0.225
C12 -0.873 -0.118 -4.750
H13 1.380 2.351 2.645
Si14 0.109 0.310 2.022
O15 0.557 -0.998 -0.297
H16 -0.442 -0.260 -5.734
H17 2.205 -0.614 2.972
H18 1.783 -0.565 -1.907
H19 0.024 2.093 3.737
H20 1.726 0.658 0.139
C21 -1.684 -0.190 2.064
H22 -2.061 -0.234 3.086
H23 -1.078 0.934 -4.567
H24 0.828 -0.978 4.013
C25 1.154 -0.907 2.974
H26 0.065 1.022 -0.355
H27 -2.299 0.516 1.505

Bonds of each atom but hydrogen, with their lengths:
O2: C5 1.342, C12 1.432
C5: O2 1.342, O7 1.200, C10 1.517
O7: C5 1.200
C8: H9 1.091, H13 1.091, Si14 1.869, H19 1.090
C10: C5 1.517, H6 1.090, O15 1.392, H18 1.096
C11: Si14 1.886, O15 1.430, H20 1.099, H26 1.095
C12: O2 1.432, H3 1.088, H16 1.084, H23 1.087
Si14: C8 1.869, C11 1.886, C21 1.862, C25 1.865
O15: C10 1.392, C11 1.430
C21: H4 1.091, Si14 1.862, H22 1.090, H27 1.090
C25: H1 1.091, Si14 1.865, H17 1.091, H24 1.091

Double bond: C5=O7

SMILES: COC(=O)COC[Si](C)(C)C

Atoms in the order of the SMILES: C12, O2, C5, O7, C10, O15, C11, Si14, C25, C8, C21

atom x y z
H1 -1.101 -2.287 -0.535
H2 0.371 -2.110 1.476
H3 -1.079 -2.080 -3.026
C4 0.218 -1.042 1.321
H5 1.853 2.690 0.011
H6 1.891 3.454 1.596
O7 -0.637 1.595 1.339
C8 -1.951 -0.385 -1.046
C9 1.235 3.024 0.843
O10 1.898 -0.912 3.002
C11 -0.772 -1.364 -1.020
C12 0.321 -0.755 -0.167
H13 0.552 -2.373 -2.412
H14 -1.654 0.543 -1.534
H15 -0.789 -0.797 1.655
C16 1.228 -0.344 2.194
C17 0.537 1.828 1.395
H18 0.079 -0.749 -2.901
O19 1.209 -0.076 -0.633
H20 -2.776 -0.822 -1.607
H21 0.505 3.750 0.502
H22 -2.306 -0.137 -0.047
O23 1.440 1.008 2.024
C24 -0.273 -1.662 -2.425

Bonds of each atom but hydrogen, with their lengths:
C4: H2 1.090, C12 1.519, H15 1.089, C16 1.506
O7: C17 1.198
C8: C11 1.533, H14 1.090, H20 1.089, H22 1.089
C9: H5 1.089, H6 1.087, C17 1.491, H21 1.085
O10: C16 1.193
C11: H1 1.093, C8 1.533, C12 1.514, C24 1.520
C12: C4 1.519, C11 1.514, O19 1.211
C16: C4 1.506, O10 1.193, O23 1.379
C17: O7 1.198, C9 1.491, O23 1.372
O19: C12 1.211
O23: C16 1.379, C17 1.372
C24: H3 1.089, C11 1.520, H13 1.089, H18 1.088

Double bonds: O7=C17, O10=C16, C12=O19

SMILES: CC(=O)OC(=O)CC(=O)C(C)C

Atoms in the order of the SMILES: C9, C17, O7, O23, C16, O10, C4, C12, O19, C11, C24, C8

atom x y z
H1 -1.542 -3.673 0.407
H2 -2.082 2.479 -0.859
N3 1.094 -0.818 -0.709
H4 1.875 3.535 0.389
N5 -0.579 -1.823 0.521
H6 -1.352 0.145 -1.197
C7 1.161 2.795 0.056
C8 -1.062 2.200 -0.634
C9 -1.238 -2.945 1.155
S10 1.227 -3.443 -0.549
C11 -0.155 3.161 -0.202
H12 -0.861 -0.894 0.784
C13 0.531 -1.967 -0.221
C14 -0.661 0.881 -0.811
H15 -0.573 -3.444 1.859
H16 -0.468 4.188 -0.079
H17 2.579 1.179 0.134
H18 2.004 -0.968 -1.108
C19 0.654 0.509 -0.523
H20 -2.114 -2.569 1.677
C21 1.563 1.473 -0.091

Bonds of each atom but hydrogen, with their lengths:
N3: C13 1.369, H18 1.005, C19 1.410
N5: C9 1.447, H12 1.006, C13 1.343
C7: H4 1.081, C11 1.390, C21 1.390
C8: H2 1.081, C11 1.390, C14 1.390
C9: H1 1.087, N5 1.447, H15 1.089, H20 1.087
S10: C13 1.665
C11: C7 1.390, C8 1.390, H16 1.081
C13: N3 1.369, N5 1.343, S10 1.665
C14: H6 1.081, C8 1.390, C19 1.397
C19: N3 1.410, C14 1.397, C21 1.394
C21: C7 1.390, H17 1.081, C19 1.394

Double bond: S10=C13
Aromatic bonds: C7:C11, C7:C21, C8:C11, C8:C14, C14:C19, C19:C21

SMILES: CNC(=S)Nc1ccccc1

Atoms in the order of the SMILES: C9, N5, C13, S10, N3, C19, C14, C8, C11, C7, C21

atom x y z
H1 0.682 -1.967 1.720
H2 2.966 0.045 1.114
C3 -2.228 2.662 -0.275
C4 1.924 -0.233 1.121
H5 -2.099 2.681 0.804
H6 -0.086 1.310 0.109
H7 2.375 -2.416 1.211
S8 -2.224 0.965 -0.901
C9 1.575 -1.693 1.179
O10 -1.781 -1.531 -1.671
O11 0.026 -2.726 -1.508
H12 -1.463 3.262 -0.760
H13 2.102 -1.149 -0.882
H14 -3.205 3.071 -0.518
C15 1.389 -0.924 -0.100
C16 0.025 -0.631 -0.579
C17 -0.631 0.531 -0.407
H18 1.276 0.451 1.647
N19 -0.621 -1.709 -1.301

Bonds of each atom but hydrogen, with their lengths:
C3: H5 1.087, S8 1.809, H12 1.086, H14 1.087
C4: H2 1.078, C9 1.502, C15 1.502, H18 1.079
S8: C3 1.809, C17 1.723
C9: H1 1.079, C4 1.502, H7 1.079, C15 1.504
O10: N19 1.231
O11: N19 1.223
C15: C4 1.502, C9 1.504, H13 1.082, C16 1.475
C16: C15 1.475, C17 1.345, N19 1.449
C17: H6 1.082, S8 1.723, C16 1.345
N19: O10 1.231, O11 1.223, C16 1.449

Double bonds: O11=N19, C16=C17

C17=C16 Z: S8 and N19 on the same side

SMILES: CS/C=C(/C1CC1)[N+](=O)[O-]

Atoms in the order of the SMILES: C3, S8, C17, C16, C15, C9, C4, N19, O11, O10

atom x y z
C1 1.416 0.456 -0.860
H2 -0.181 -0.987 2.594
H3 3.816 2.606 -2.451
H4 1.750 -0.268 1.163
H5 1.972 1.531 -3.574
C6 -3.167 -0.724 1.091
C7 -2.145 -1.020 2.155
H8 -4.144 -0.958 1.498
C9 0.988 -0.066 0.422
Si10 3.133 1.320 -2.673
H11 0.602 0.644 -1.579
N12 2.639 0.682 -1.141
C13 -0.317 -0.283 0.662
H14 -1.051 -0.072 -0.102
H15 -3.135 0.325 0.800
N16 -0.822 -0.772 1.845
H17 -2.990 -1.329 0.202
H18 4.071 0.375 -3.302
O19 -2.434 -1.457 3.248

Bonds of each atom but hydrogen, with their lengths:
C1: C9 1.449, H11 1.102, N12 1.275
C6: C7 1.505, H8 1.084, H15 1.089, H17 1.090
C7: C6 1.505, N16 1.381, O19 1.212
C9: C1 1.449, H4 1.082, C13 1.345
Si10: H3 1.473, H5 1.485, N12 1.732, H18 1.473
N12: C1 1.275, Si10 1.732
C13: C9 1.345, H14 1.080, N16 1.376
N16: H2 1.009, C7 1.381, C13 1.376
O19: C7 1.212

Double bonds: C1=N12, C7=O19, C9=C13

C13=C9 E: N16 and C1 on opposite sides
C1=N12 E: C9 and Si10 on opposite sides

SMILES: CC(=O)N/C=C/C=N/[SiH3]

Atoms in the order of the SMILES: C6, C7, O19, N16, C13, C9, C1, N12, Si10

atom x y z
H1 -1.048 0.957 1.613
H2 1.613 2.431 -0.095
C3 -0.479 0.109 -0.892
N4 1.401 1.629 -0.675
F5 -0.679 -1.641 1.465
H6 1.041 -0.050 0.599
C7 -0.556 -2.142 0.199
C8 -0.965 -1.131 -0.825
H9 -1.692 -1.465 -1.553
F10 0.758 -2.482 0.056
C11 0.517 0.737 0.046
H12 -0.818 0.769 -1.680
H13 -1.139 -3.059 0.153
C14 -0.241 1.513 1.112
H15 2.262 1.169 -0.927
O16 0.024 2.651 1.407

Bonds of each atom but hydrogen, with their lengths:
C3: C8 1.334, C11 1.505, H12 1.082
N4: H2 1.012, C11 1.448, H15 1.008
F5: C7 1.367
C7: F5 1.367, C8 1.496, F10 1.365, H13 1.088
C8: C3 1.334, C7 1.496, H9 1.082
F10: C7 1.365
C11: C3 1.505, N4 1.448, H6 1.095, C14 1.521
C14: H1 1.101, C11 1.521, O16 1.205
O16: C14 1.205

Double bonds: C3=C8, C14=O16

C11 [C@@H]: H6, C14, C3 clockwise seen from N4
C3=C8 Z: C11 and C7 on the same side

SMILES: N[C@@H](C=O)/C=C\C(F)F

Atoms in the order of the SMILES: N4, C11, C14, O16, C3, C8, C7, F10, F5